Conformers (computed, gas phase, atoms numbered as in the SMILES, hydrogens last, from a machine-learned potential, ±0.1 kcal/mol)

CC(=O)OCNC(=O)c1cccc(C(C)=O)c1:

conformer: shape | relative energy (kcal/mol)
- 1: C1-C2-O4-C5 179°; C2-O4-C5-N6 67°; O4-C5-N6-C7 94°; C5-N6-C7-O8 8°; N6-C7-C9-C10 21° | 0.00
- 2: C1-C2-O4-C5 -180°; C2-O4-C5-N6 68°; O4-C5-N6-C7 86°; C5-N6-C7-O8 5°; N6-C7-C9-C10 162° | 0.15
- 3: C1-C2-O4-C5 180°; C2-O4-C5-N6 66°; O4-C5-N6-C7 93°; C5-N6-C7-O8 8°; N6-C7-C9-C10 -158° | 0.34
- 4: C1-C2-O4-C5 179°; C2-O4-C5-N6 67°; O4-C5-N6-C7 86°; C5-N6-C7-O8 7°; N6-C7-C9-C10 162° | 0.37
- 5: C1-C2-O4-C5 -180°; C2-O4-C5-N6 68°; O4-C5-N6-C7 85°; C5-N6-C7-O8 7°; N6-C7-C9-C10 -23° | 1.25

CC(=O)OCNC(=O)c1cccc(C(F)(F)F)c1:

- 1: C1-C2-O4-C5 178°; C2-O4-C5-N6 67°; O4-C5-N6-C7 87°; C5-N6-C7-O8 7°; N6-C7-C9-C10 161° | 0.00
- 2: C1-C2-O4-C5 -180°; C2-O4-C5-N6 67°; O4-C5-N6-C7 93°; C5-N6-C7-O8 8°; N6-C7-C9-C10 -157° | 0.02
- 3: C1-C2-O4-C5 179°; C2-O4-C5-N6 67°; O4-C5-N6-C7 98°; C5-N6-C7-O8 6°; N6-C7-C9-C10 -156° | 0.04
- 4: C1-C2-O4-C5 -180°; C2-O4-C5-N6 67°; O4-C5-N6-C7 87°; C5-N6-C7-O8 7°; N6-C7-C9-C10 -20° | 0.11
- 5: C1-C2-O4-C5 179°; C2-O4-C5-N6 67°; O4-C5-N6-C7 94°; C5-N6-C7-O8 7°; N6-C7-C9-C10 23° | 0.18

CC(=O)OCNC(=O)c1cccc(C)c1:

- 1: C1-C2-O4-C5 180°; C2-O4-C5-N6 -67°; O4-C5-N6-C7 -92°; C5-N6-C7-O8 -9°; N6-C7-C9-C10 -24° | 0.00
- 2: C1-C2-O4-C5 -180°; C2-O4-C5-N6 68°; O4-C5-N6-C7 87°; C5-N6-C7-O8 6°; N6-C7-C9-C10 -19° | 0.01
- 3: C1-C2-O4-C5 178°; C2-O4-C5-N6 67°; O4-C5-N6-C7 91°; C5-N6-C7-O8 9°; N6-C7-C9-C10 22° | 0.06
- 4: C1-C2-O4-C5 180°; C2-O4-C5-N6 -68°; O4-C5-N6-C7 -86°; C5-N6-C7-O8 -7°; N6-C7-C9-C10 -160° | 0.10
- 5: C1-C2-O4-C5 179°; C2-O4-C5-N6 -67°; O4-C5-N6-C7 -92°; C5-N6-C7-O8 -9°; N6-C7-C9-C10 156° | 0.11